# Conformers of COP(=O)(OC)c1ccc(Br)cc1 (computed, isolated molecules, atoms numbered as in the SMILES, hydrogens last, ±0.004 eV)

conformer  shape                                                  relative energy (eV)
1          C1-O2-P3-O4 -51°; O2-P3-O5-C6 -170°; O2-P3-C7-C8 127°  0.000
2          C1-O2-P3-O4 48°; O2-P3-O5-C6 -175°; O2-P3-C7-C8 129°   0.019
3          C1-O2-P3-O4 -46°; O2-P3-O5-C6 -50°; O2-P3-C7-C8 -154°  0.087
4          C1-O2-P3-O4 -45°; O2-P3-O5-C6 52°; O2-P3-C7-C8 -22°    0.097